# Reaction enthalpies from bond strengths, computed (gas phase, 298.15 K, bond dissociation enthalpies in kJ/mol, ±3 kJ/mol)

CC(C)c1cccs1 + BrBr → Brc1cccs1 + CC(C)Br; broken C-C in CC(C)c1cccs1 444.7, Br-Br in BrBr 192.5; formed C-Br in Brc1cccs1 350.0, C-Br in CC(C)Br 297.8; ΔH 637.2 - 647.8 = -10.6 kJ/mol

CCc1ccc(-c2ccc(C(F)(F)F)cc2)s1 + ClCl → CCCl + FC(F)(F)c1ccc(-c2ccc(Cl)s2)cc1; broken C-C in CCc1ccc(-c2ccc(C(F)(F)F)cc2)s1 450.5, Cl-Cl in ClCl 242.0; formed C-Cl in CCCl 354.2, C-Cl in FC(F)(F)c1ccc(-c2ccc(Cl)s2)cc1 409.1; ΔH 692.5 - 763.3 = -70.8 kJ/mol

CCc1ccc(-c2ccc([N+](=O)[O-])cc2)s1 + [H][H] → CCc1cccs1 + O=[N+]([O-])c1ccccc1; broken C-C in CCc1ccc(-c2ccc([N+](=O)[O-])cc2)s1 520.6, H-H in [H][H] 435.4; formed C-H in CCc1cccs1 491.7, C-H in O=[N+]([O-])c1ccccc1 474.3; ΔH 956.0 - 966.0 = -10.0 kJ/mol

CCc1ccc(C)s1 + BrBr → CCc1ccc(Br)s1 + CBr; broken C-C in CCc1ccc(C)s1 451.8, Br-Br in BrBr 192.5; formed C-Br in CCc1ccc(Br)s1 350.3, C-Br in CBr 293.5; ΔH 644.3 - 643.8 = 0.5 kJ/mol

CCc1ccc(Cc2ccccc2)s1 + O → OCCc1ccc(Cc2ccccc2)s1 + [H][H]; broken C-H in CCc1ccc(Cc2ccccc2)s1 425.4, O-H in O 496.4; formed C-O in OCCc1ccc(Cc2ccccc2)s1 401.0, H-H in [H][H] 435.4; ΔH 921.8 - 836.4 = 85.4 kJ/mol